Calculated electron affinities of radicals (gas phase, 298.15 K, machine-learned potential, ±0.5 kcal/mol):

radical                     anion                        electron affinity (kcal/mol)
[CH2]S(=O)(=O)C1C=CC=CC=C1  [CH2-]S(=O)(=O)C1C=CC=CC=C1  56.4
CS(=O)(=O)[C]1C=CC=CC=C1    CS(=O)(=O)[C-]1C=CC=CC=C1    37.9